Molecules relaxed and distorted, computed positions (bohr). Atoms in the order of the SMILES, hydrogens last

# O=C(CC1CCC1)OO

0.1478 hartree higher:
19
positions
O 1.908 -2.643 -3.965
C 2.867 -1.234 -2.163
C 1.595 1.406 -1.188
C -0.930 0.576 -0.218
C -2.296 3.040 0.944
C -3.803 0.747 2.869
C -1.281 -1.077 1.724
O 5.014 -1.629 -1.424
O 6.359 -3.698 -2.376
H 1.563 2.856 -2.617
H 2.559 1.933 0.198
H -2.334 -0.151 -1.913
H -1.495 4.054 2.396
H -3.909 3.934 -0.116
H -3.773 0.928 4.876
H -5.586 -0.200 2.127
H 0.216 -1.031 3.295
H -1.883 -3.057 1.618
H 4.953 -4.224 -3.606

Relaxed:
19
positions
O 1.931 -2.386 -4.007
C 2.812 -1.060 -2.373
C 1.602 1.216 -1.199
C -1.068 0.622 -0.346
C -2.529 2.673 1.124
C -3.658 0.550 2.778
C -1.442 -1.157 1.939
O 5.102 -1.513 -1.360
O 6.246 -3.680 -2.533
H 1.586 2.696 -2.637
H 2.753 1.866 0.378
H -2.176 -0.049 -1.947
H -1.237 3.850 2.215
H -3.815 3.883 0.069
H -3.878 0.917 4.786
H -5.446 -0.121 2.015
H 0.144 -1.011 3.249
H -1.827 -3.140 1.563
H 4.899 -4.152 -3.715

# CC#C[C@H](CN)C(=O)O

0.0579 hartree higher:
18
positions
C 4.695 3.187 3.831
C 2.645 1.721 2.625
C 0.951 0.617 1.588
C -1.106 -0.638 0.280
C -0.130 -1.540 -2.362
N -1.956 -3.171 -3.530
C -3.437 0.707 0.087
O -3.975 2.678 1.598
O -5.331 0.108 -1.460
H 3.835 4.700 4.988
H 6.093 3.761 2.490
H 5.501 1.932 5.233
H -1.460 -2.374 1.246
H 1.732 -1.971 -2.227
H -0.027 0.281 -3.662
H -1.648 -3.347 -5.299
H -1.764 -4.995 -2.855
H -4.528 -1.459 -2.330

Relaxed:
18
positions
C 4.606 3.126 3.953
C 2.618 1.745 2.631
C 0.927 0.644 1.577
C -1.056 -0.704 0.217
C -0.136 -1.429 -2.442
N -1.936 -3.172 -3.636
C -3.544 0.808 0.200
O -3.941 2.557 1.580
O -5.274 -0.030 -1.437
H 3.806 4.720 4.977
H 6.001 3.846 2.625
H 5.569 1.909 5.302
H -1.483 -2.460 1.230
H 1.761 -2.212 -2.279
H -0.018 0.270 -3.598
H -1.630 -3.286 -5.515
H -1.740 -4.933 -2.923
H -4.529 -1.398 -2.456

# C/N=C(\CO)c1ccco1

Relaxed:
19
positions
C -3.732 4.115 -0.801
N -2.537 1.687 -1.226
C -0.709 0.945 0.163
C 0.461 2.292 2.403
O 3.033 2.912 1.984
C 0.386 -1.520 -0.459
C -0.092 -3.240 -2.308
C 1.627 -5.279 -1.914
C 3.026 -4.657 0.140
O 2.302 -2.370 1.063
H -5.356 3.872 0.446
H -4.439 4.802 -2.602
H -2.493 5.551 0.004
H -0.506 4.057 2.775
H 0.251 1.088 4.071
H 3.954 1.352 1.881
H -1.504 -3.040 -3.752
H 1.800 -6.982 -3.009
H 4.528 -5.583 1.141

0.3530 hartree higher:
19
positions
C -4.150 4.050 -0.609
N -2.373 1.352 -1.452
C -0.588 0.687 0.311
C 0.565 2.156 2.531
O 3.148 3.025 1.905
C 0.269 -1.595 -0.264
C -0.137 -3.451 -2.353
C 1.800 -5.241 -1.866
C 3.203 -4.717 -0.146
O 2.211 -2.497 1.450
H -4.933 3.816 0.629
H -4.269 5.042 -2.502
H -2.279 5.564 -0.141
H -0.484 4.248 2.615
H 0.286 1.275 3.954
H 3.806 1.458 1.630
H -1.628 -3.258 -3.705
H 1.676 -7.027 -3.327
H 4.732 -5.204 1.198

# N#Cc1ccc(/C=C\C=N\C=O)cc1

0.2058 hartree higher:
22
positions
N -1.375 -9.924 -0.643
C -1.621 -7.967 -0.688
C -1.813 -4.944 -0.699
C -2.617 -3.652 -2.975
C -2.933 -1.264 -2.927
C -2.279 0.196 -0.624
C -2.139 2.697 -0.901
C -0.470 4.450 -0.396
C 2.169 3.913 0.929
N 3.608 6.003 1.755
C 5.698 4.797 2.659
O 6.143 3.010 4.138
C -0.884 -0.955 1.249
C -0.814 -3.662 1.220
H -3.286 -5.126 -4.533
H -3.837 -0.601 -4.451
H -4.011 3.509 -2.073
H -0.710 6.671 -0.287
H 2.857 2.054 0.653
H 7.579 6.080 2.190
H 0.136 -0.534 3.160
H -0.053 -4.641 2.817

Relaxed:
22
positions
N -1.406 -10.033 -0.787
C -1.516 -7.847 -0.791
C -1.648 -5.140 -0.803
C -2.707 -3.886 -2.870
C -2.844 -1.273 -2.863
C -1.899 0.134 -0.834
C -2.075 2.902 -0.928
C -0.352 4.582 -0.106
C 2.134 3.941 0.862
N 3.557 5.643 1.830
C 5.882 4.795 2.797
O 6.132 2.961 4.126
C -0.889 -1.151 1.246
C -0.754 -3.768 1.263
H -3.414 -4.963 -4.452
H -3.671 -0.301 -4.460
H -3.788 3.643 -1.773
H -0.762 6.581 -0.216
H 2.792 1.994 0.695
H 7.461 6.044 2.307
H -0.253 -0.106 2.881
H 0.023 -4.752 2.874

# CC(=O)C/C=N/OC(=O)CCC(C)=O

Relaxed:
27
positions
C -1.388 -10.072 -3.462
C -0.155 -8.343 -1.575
O 2.049 -8.518 -0.994
C -1.863 -6.355 -0.400
C -0.417 -4.304 0.874
N -1.024 -2.033 0.372
O 0.585 -0.391 1.744
C -0.028 2.094 1.425
O -1.773 2.863 0.214
C 1.831 3.701 2.867
C 1.221 6.474 2.512
C 1.668 7.320 -0.195
C 0.070 9.468 -1.132
O 3.251 6.305 -1.499
H -1.810 -9.001 -5.172
H -0.131 -11.627 -3.919
H -3.177 -10.782 -2.731
H -3.127 -5.554 -1.814
H -3.052 -7.342 0.976
H 1.118 -4.765 2.153
H 1.761 3.153 4.852
H 3.720 3.273 2.173
H -0.722 6.881 3.049
H 2.447 7.628 3.710
H -1.865 8.785 -1.335
H 0.763 10.138 -2.941
H 0.040 11.005 0.243

0.0358 hartree higher:
27
positions
C -1.388 -10.072 -3.462
C -0.155 -8.343 -1.575
O 2.049 -8.518 -0.994
C -1.863 -6.355 -0.400
C -0.417 -4.304 0.874
N -1.024 -2.033 0.372
O 0.585 -0.391 1.744
C -0.028 2.094 1.425
O -1.773 2.863 0.214
C 1.831 3.701 2.867
C 1.221 6.474 2.512
C 1.668 7.320 -0.195
C 0.070 9.468 -1.132
O 3.251 6.305 -1.499
H -1.810 -9.001 -5.172
H -0.131 -11.627 -3.919
H -3.177 -10.782 -2.731
H -3.127 -5.554 -1.814
H -3.052 -7.342 0.976
H 1.118 -4.765 2.153
H 1.761 3.153 4.852
H 3.720 3.273 2.173
H -0.722 6.881 3.049
H 2.812 7.975 4.069
H -1.865 8.785 -1.335
H 0.763 10.138 -2.941
H 0.040 11.005 0.243

# CC(C)C(=N)CCC(=O)O

0.0134 hartree higher:
23
positions
C 2.500 3.064 0.751
C -0.392 2.938 0.702
C -1.496 4.108 3.084
C -1.202 0.224 0.291
N -1.908 -1.315 2.002
C -1.119 -0.685 -2.411
C -1.014 -3.537 -2.634
C 1.461 -4.551 -1.684
O 3.334 -3.321 -1.289
O 1.396 -7.076 -1.369
H 3.129 5.022 0.848
H 3.338 2.184 -0.909
H 3.215 2.066 2.405
H -1.056 4.015 -0.933
H -0.775 3.175 4.777
H -0.954 6.090 3.211
H -3.552 3.996 3.109
H -1.927 -0.460 3.726
H 0.501 0.160 -3.361
H -2.805 0.031 -3.364
H -1.185 -4.063 -4.362
H -2.525 -4.426 -1.561
H 3.059 -7.559 -0.797

Relaxed:
23
positions
C 2.500 3.064 0.751
C -0.392 2.938 0.702
C -1.496 4.108 3.084
C -1.202 0.224 0.291
N -1.908 -1.315 2.002
C -1.119 -0.685 -2.411
C -1.014 -3.537 -2.634
C 1.461 -4.551 -1.684
O 3.334 -3.321 -1.289
O 1.396 -7.076 -1.369
H 3.129 5.022 0.848
H 3.338 2.184 -0.909
H 3.215 2.066 2.405
H -1.056 4.015 -0.933
H -0.775 3.175 4.777
H -0.954 6.090 3.211
H -3.552 3.996 3.109
H -1.927 -0.460 3.726
H 0.501 0.160 -3.361
H -2.805 0.031 -3.364
H -1.206 -4.135 -4.598
H -2.525 -4.426 -1.561
H 3.059 -7.559 -0.797